Bond dissociation enthalpies of O=[N+]([O-])CSCC1CC1 (calculated, gas phase, 298.15 K, ±2 kJ/mol)

bond	radicals formed	bond dissociation enthalpy (kJ/mol)
C-N	O=[N+][O-] + [CH2]SCC1CC1	223
C-S	[CH2][N+](=O)[O-] + [S]CC1CC1	308
C-S	O=[N+]([O-])C[S] + [CH2]C1CC1	312
C-H	O=[N+]([O-])[CH]SCC1CC1 + [H] (hydrogen atom)	378
C-H	O=[N+]([O-])CS[CH]C1CC1 + [H] (hydrogen atom)	395
C-C	[CH2]SC[N+](=O)[O-] + [CH]1CC1	395
C-H	O=[N+]([O-])CSC[C]1CC1 + [H] (hydrogen atom)	449
C-H	O=[N+]([O-])CSCC1[CH]C1 + [H] (hydrogen atom)	456